Reaction enthalpies from bond strengths, calculated (isolated molecules, 298.15 K, bond dissociation enthalpies in kJ/mol, ±2 kJ/mol)

C=CCC(C=O)Cc1ccco1 + methane (C) -> C=CCC(C=O)CC + furan (c1ccoc1); broken C-C in C=CCC(C=O)Cc1ccco1 474.1, C-H in methane (C) 438.0; formed C-C in C=CCC(C=O)CC 375.3, C-H in furan (c1ccoc1) 501.7; ΔH 912.1 - 877.0 = 35.1 kJ/mol